Calculated dissociation curves of CSC(=O)CF and N#Cc1ccccc1 (benzonitrile), S···C (isolated molecules, molecules kept rigid in the shapes that they have in contact, zero with the same shapes far apart, ±0.4 kJ/mol)

distance (Å)	interaction energy (kJ/mol)
3.52	-15.0
3.72	-24.5
3.92	-26.8
4.12	-25.5
4.32	-22.7
4.62	-17.9
4.92	-13.6
5.42	-8.4
5.92	-5.2
6.92	-2.2
7.92	-1.1
9.92	-0.3